Calculated bonds broken and formed (gas phase, 298.15 K, bond dissociation enthalpies in kJ/mol, machine-learned potential, ±2 kJ/mol)

CC(C)(C)N1CCC([N+](=O)[O-])C1 + water, O → CC(C)(C)N1CCC(O)C1 + O=[NH+][O-]
Broken: C-N in CC(C)(C)N1CCC([N+](=O)[O-])C1 254, O-H in water, O 496
Formed: C-O in CC(C)(C)N1CCC(O)C1 399, N-H in O=[NH+][O-] 294
ΔH = 750 - 693 = 57 kJ/mol